# Electron affinities of radicals, computed (gas phase, 298.15 K, ±1.8 kJ/mol)

radical,anion,electron affinity (kJ/mol)
CC[CH]C(=O)OC,CC[CH-]C(=O)OC,148
CCC[CH]C=O,CCC[CH-]C=O,170
CCCC[CH]C(=O)OC,CCCC[CH-]C(=O)OC,154